Reaction energies (calculated, isolated molecules, 298.15 K, ±2 kJ/mol):

| reaction | type | reaction enthalpy (kJ/mol) |
| --- | --- | --- |
| COC(C=O)=CCCCl = C=CC=C(C=O)OC + hydrogen chloride (Cl) | reverse of the addition of hydrogen chloride to the C=C bond | 44.1 |
| C=CC=C(C=O)OCCl + hydrogen chloride (Cl) = C=CC=C(C=O)OC + chlorine (ClCl) | reverse of the chlorination of a saturated carbon | 132.3 |
| C=CC(Br)C(Br)(C=O)OC = C=CC=C(C=O)OC + bromine (BrBr) | reverse of the addition of bromine to the C=C bond | 75.2 |
| ethylene (C=C) + CC=C(C=O)OC = C=CC=C(C=O)OC + methane (C) | reverse of the exchange of groups with methane | -36.0 |